Computed reaction enthalpies from bond strengths (isolated molecules, 298.15 K, bond dissociation enthalpies in kJ/mol, ±2 kJ/mol):

CC(=C=O)c1cccs1 + hydrogen fluoride (F) -> fluoromethane (CF) + O=C=Cc1cccs1
Broken: C-C in CC(=C=O)c1cccs1 331.0, F-H in hydrogen fluoride (F) 570.3
Formed: C-F in fluoromethane (CF) 461.5, C-H in O=C=Cc1cccs1 376.5
ΔH = 901.3 - 838.0 = 63.3 kJ/mol

CC(=O)CC(F)=C=O + chloromethane (CCl) -> methane (C) + CC(=O)C(Cl)C(F)=C=O
Broken: H-C in CC(=O)CC(F)=C=O 341.9, C-Cl in chloromethane (CCl) 349.7
Formed: H-C in methane (C) 438.0, C-Cl in CC(=O)C(Cl)C(F)=C=O 260.1
ΔH = 691.6 - 698.1 = -6.5 kJ/mol